# Geometry, calculated (isolated molecules, Å, at the energy minimum)

24
C8H13FO2
H -0.155 1.660 1.646
H -0.009 -1.845 -1.486
C 0.647 1.460 0.930
H 0.622 -2.309 1.636
C -0.264 -0.775 0.367
H 1.001 2.421 0.550
C 0.118 0.590 -0.199
C -1.082 1.168 -0.935
H -0.814 2.100 -1.437
H 0.926 0.434 -0.925
H -0.838 0.006 -2.733
C -0.794 -1.669 -0.742
O -1.924 -1.076 -1.356
H -1.877 1.392 -0.219
C 0.894 -1.382 1.133
H -1.069 -0.633 1.096
F 1.903 -1.708 0.224
H -2.508 0.518 -2.434
C -1.597 0.166 -1.956
C 1.789 0.746 1.627
H -1.126 -2.632 -0.355
H 2.638 0.634 0.949
O 1.399 -0.548 2.104
H 2.121 1.281 2.513

Structure: F[C@H]1OCC[C@@H]2CCOC[C@H]21

19
C6H10ClNO
H -1.253 -1.401 1.767
H 1.318 1.638 -0.841
H -0.638 -0.135 2.938
C -1.073 0.597 0.870
C -2.045 0.286 -0.222
O 1.494 -1.112 -2.210
H 2.702 0.845 -0.123
C -0.795 -0.428 1.910
H -3.036 0.640 0.047
H -2.099 -0.772 -0.454
H -1.054 1.640 1.158
Cl -1.593 1.130 -1.736
C 1.400 -0.461 -1.194
H -0.207 -1.624 -0.427
H 1.293 -1.740 0.478
C 0.620 -1.036 -0.020
N 0.242 -0.037 0.965
C 2.070 0.869 -1.011
H 2.654 1.101 -1.895

Structure: CC(=O)C[N@]1C[C@@H]1CCl

27
C8H17NS
H 0.346 0.454 -3.862
H -1.376 0.040 -3.633
H -1.940 0.313 0.926
C 1.465 -0.326 0.820
H -0.142 -1.150 -3.255
H 1.492 -0.816 -0.154
C 0.637 1.552 -1.729
H 0.393 1.447 2.617
H 0.363 2.346 -2.425
C -0.367 -0.086 -3.243
C -0.951 0.422 0.487
H 0.612 1.946 -0.724
N -0.278 0.435 -1.887
H -0.936 0.427 3.180
H 1.858 0.686 0.712
C 0.053 -0.325 1.402
H 0.735 -0.077 3.442
H 2.137 -0.871 1.485
H -0.388 -2.344 0.717
H -1.402 -1.801 2.045
H 1.656 1.234 -1.949
H -0.712 1.486 0.506
C -0.390 -1.766 1.639
C -1.062 -0.093 -0.930
S -2.147 -1.306 -1.277
C 0.061 0.415 2.739
H 0.285 -2.243 2.351

Structure: CN(C)C(=S)CC(C)(C)C

30
C12H14O3S
C 3.166 -3.182 -0.757
H 2.994 -2.304 -1.372
C -2.102 1.473 -1.428
O 2.814 -0.085 -0.002
H -1.847 2.538 1.771
C 0.519 0.061 0.437
H -1.959 4.834 -1.843
C -0.619 -0.506 0.853
H 1.306 -1.931 2.200
C -1.893 3.815 0.047
H -0.592 -1.475 1.339
O 0.624 -3.291 -0.216
H -2.181 0.559 -2.004
H 3.092 -4.093 -1.347
C -1.992 0.068 0.655
C -1.914 2.583 0.691
H 4.128 -3.127 -0.255
H -2.475 0.142 1.633
H 3.040 -1.798 1.826
H -2.150 2.743 -3.155
O 2.215 -4.394 1.338
C -1.976 3.877 -1.340
C 2.038 -1.809 1.404
S 1.892 -3.314 0.454
C -2.018 1.400 -0.039
H 0.515 1.006 -0.090
H -2.576 -0.662 0.089
H -1.813 4.724 0.626
C -2.082 2.703 -2.077
C 1.844 -0.556 0.566

Structure: CS(=O)(=O)CC(=O)/C=C/Cc1ccccc1